Enthalpies of homolysis, calculated (isolated molecules, 298.15 K, ±0.5 kcal/mol)

CSc1cccc(OCO)c1

bond: radicals formed, enthalpy of homolysis (kcal/mol)
C-S: [CH3] + OCOc1cccc([S])c1, 67.4
C-S: C[S] + OCOc1c[c]ccc1, 86.3
C-O: CSc1c[c]ccc1 + [O]CO, 99.9
C-O: CSc1cccc([O])c1 + [CH2]O, 69.0
C-O: [CH2]Oc1cccc(SC)c1 + [OH], 98.2
C-H: [CH2]Sc1cccc(OCO)c1 + [H], 93.9
C-H: CSc1[c]ccc(OCO)c1 + [H], 114.2
C-H: CSc1c[c]cc(OCO)c1 + [H], 112.5
C-H: CSc1cc[c]c(OCO)c1 + [H], 114.1
C-H: CSc1cccc(O[CH]O)c1 + [H], 97.2
O-H: CSc1cccc(OC[O])c1 + [H], 105.7
C-H: CSc1[c]c(OCO)ccc1 + [H], 112.5

Cc1cccc(OCC#N)c1

C-C: [CH3] + N#CCOc1c[c]ccc1, 103.6
C-O: Cc1c[c]ccc1 + N#CC[O], 102.5
C-O: Cc1cccc([O])c1 + [CH2]C#N, 54.3
C-C: [CH2]Oc1cccc(C)c1 + [C]#N, 113.3
C-H: [CH2]c1cccc(OCC#N)c1 + [H], 90.1
C-H: Cc1[c]ccc(OCC#N)c1 + [H], 113.7
C-H: Cc1c[c]cc(OCC#N)c1 + [H], 112.8
C-H: Cc1cc[c]c(OCC#N)c1 + [H], 112.9
C-H: Cc1cccc(O[CH]C#N)c1 + [H], 88.4
C-H: Cc1[c]c(OCC#N)ccc1 + [H], 112.3

Cc1cccc(OCC(=O)O)c1

C-C: [CH3] + O=C(O)COc1c[c]ccc1, 103.3
C-O: Cc1c[c]ccc1 + [O]CC(=O)O, 101.4
C-O: Cc1cccc([O])c1 + [CH2]C(=O)O, 58.8
C-C: [CH2]Oc1cccc(C)c1 + O=[C]O, 86.9
C-O: Cc1cccc(OC[C]=O)c1 + [OH], 108.3
C-H: [CH2]c1cccc(OCC(=O)O)c1 + [H], 89.6
C-H: Cc1[c]ccc(OCC(=O)O)c1 + [H], 113.8
C-H: Cc1c[c]cc(OCC(=O)O)c1 + [H], 112.6
C-H: Cc1cc[c]c(OCC(=O)O)c1 + [H], 113.3
C-H: Cc1cccc(O[CH]C(=O)O)c1 + [H], 88.3
O-H: Cc1cccc(OCC([O])=O)c1 + [H], 110.5
C-H: Cc1[c]c(OCC(=O)O)ccc1 + [H], 112.1

Cc1cccc(OCC(F)(F)F)c1

C-C: [CH3] + FC(F)(F)COc1c[c]ccc1, 103.4
C-O: Cc1c[c]ccc1 + [O]CC(F)(F)F, 101.7
C-O: Cc1cccc([O])c1 + [CH2]C(F)(F)F, 65.2
C-C: [CH2]Oc1cccc(C)c1 + F[C](F)F, 94.9
C-F: Cc1cccc(OC[C](F)F)c1 + [F], 127.3
C-H: [CH2]c1cccc(OCC(F)(F)F)c1 + [H], 89.6
C-H: Cc1[c]ccc(OCC(F)(F)F)c1 + [H], 113.7
C-H: Cc1c[c]cc(OCC(F)(F)F)c1 + [H], 112.6
C-H: Cc1cc[c]c(OCC(F)(F)F)c1 + [H], 112.9
C-H: Cc1cccc(O[CH]C(F)(F)F)c1 + [H], 97.1
C-H: Cc1[c]c(OCC(F)(F)F)ccc1 + [H], 112.6

Cc1cccc(OCCN)c1

C-C: [CH3] + NCCOc1c[c]ccc1, 103.0
C-O: Cc1c[c]ccc1 + NCC[O], 101.9
C-O: Cc1cccc([O])c1 + [CH2]CN, 67.9
C-C: [CH2]Oc1cccc(C)c1 + [CH2]N, 81.6
C-N: [CH2]COc1cccc(C)c1 + [NH2], 87.3
C-H: [CH2]c1cccc(OCCN)c1 + [H], 89.5
C-H: Cc1[c]ccc(OCCN)c1 + [H], 113.5
C-H: Cc1c[c]cc(OCCN)c1 + [H], 112.3
C-H: Cc1cc[c]c(OCCN)c1 + [H], 113.0
C-H: Cc1cccc(O[CH]CN)c1 + [H], 96.7
C-H: Cc1cccc(OC[CH]N)c1 + [H], 92.2
N-H: Cc1cccc(OCC[NH])c1 + [H], 100.9
C-H: Cc1[c]c(OCCN)ccc1 + [H], 112.6

Cc1cccc(OCCO)c1

C-C: [CH3] + OCCOc1c[c]ccc1, 103.1
C-O: Cc1c[c]ccc1 + [O]CCO, 102.0
C-O: Cc1cccc([O])c1 + [CH2]CO, 68.0
C-C: [CH2]Oc1cccc(C)c1 + [CH2]O, 86.1
C-O: [CH2]COc1cccc(C)c1 + [OH], 96.0
C-H: [CH2]c1cccc(OCCO)c1 + [H], 90.0
C-H: Cc1[c]ccc(OCCO)c1 + [H], 113.5
C-H: Cc1c[c]cc(OCCO)c1 + [H], 112.4
C-H: Cc1cc[c]c(OCCO)c1 + [H], 113.0
C-H: Cc1cccc(O[CH]CO)c1 + [H], 97.0
C-H: Cc1cccc(OC[CH]O)c1 + [H], 95.7
O-H: Cc1cccc(OCC[O])c1 + [H], 107.0
C-H: Cc1[c]c(OCCO)ccc1 + [H], 112.5

Cc1cccc(OCCl)c1

C-C: [CH3] + ClCOc1c[c]ccc1, 103.4
C-O: Cc1c[c]ccc1 + [O]CCl, 99.9
C-O: Cc1cccc([O])c1 + [CH2]Cl, 65.1
C-Cl: [CH2]Oc1cccc(C)c1 + [Cl], 82.6
C-H: [CH2]c1cccc(OCCl)c1 + [H], 89.6
C-H: Cc1[c]ccc(OCCl)c1 + [H], 113.5
C-H: Cc1c[c]cc(OCCl)c1 + [H], 112.6
C-H: Cc1cc[c]c(OCCl)c1 + [H], 113.2
C-H: Cc1cccc(O[CH]Cl)c1 + [H], 96.7
C-H: Cc1[c]c(OCCl)ccc1 + [H], 112.7

Cc1cccc(OCF)c1

C-C: [CH3] + FCOc1c[c]ccc1, 103.3
C-O: Cc1c[c]ccc1 + [O]CF, 98.4
C-O: Cc1cccc([O])c1 + [CH2]F, 73.2
C-F: [CH2]Oc1cccc(C)c1 + [F], 115.5
C-H: [CH2]c1cccc(OCF)c1 + [H], 89.6
C-H: Cc1[c]ccc(OCF)c1 + [H], 113.5
C-H: Cc1c[c]cc(OCF)c1 + [H], 112.6
C-H: Cc1cc[c]c(OCF)c1 + [H], 113.7
C-H: Cc1cccc(O[CH]F)c1 + [H], 100.0
C-H: Cc1[c]c(OCF)ccc1 + [H], 113.3